Computed geometry and vibrations (gas phase, Å, at the energy minimum):

CC(=O)OC/C=C/COO, C6H10O4

20
C6H10O4
O 1.782 -0.250 0.386
O -2.767 0.648 -0.179
C 1.188 -1.510 0.048
H 1.665 -2.228 0.712
H 3.123 1.857 0.429
H 1.445 -1.757 -0.982
H -2.953 -0.135 1.637
H 2.228 2.715 -0.861
C 1.537 0.748 -0.484
H -1.420 0.469 -1.510
C -0.301 -1.504 0.196
O 0.883 0.610 -1.488
O -2.360 0.234 -1.503
H 1.502 2.473 0.735
C 2.151 2.033 -0.022
C -0.993 -0.569 0.840
H -2.931 -1.348 0.329
H -0.827 -2.290 -0.334
C -2.472 -0.434 0.706
H -0.478 0.239 1.346

Harmonic vibrations (cm^-1): 44, 53, 68, 87, 123, 171, 195, 259, 304, 340, 392, 433, 438, 515, 603, 610, 730, 782, 847, 859, 921, 989, 995, 1016, 1043, 1059, 1072, 1114, 1141, 1260, 1275, 1305, 1320, 1336, 1373, 1405, 1419, 1423, 1480, 1484, 1487, 1490, 1728, 1789, 3052, 3064, 3069, 3113, 3121, 3143, 3159, 3163, 3183, 3692
Zero-point energy: 100.8 kcal/mol
Entropy at 298.15 K (vibrations below 60 cm^-1 counted as 60): 441.8 J/(mol K)
Rotational constants (GHz): 1.991, 0.867, 0.737

C#CC/C=C/O[C@H](C=C)CO, C9H12O2

23
C9H12O2
C 0.689 1.899 -1.055
C -0.198 -0.606 0.457
H 0.360 -1.669 3.439
C 2.453 -2.856 1.347
O -0.947 0.285 -0.255
H 1.571 3.193 0.345
H 3.371 -3.168 0.915
H -1.002 1.811 -3.174
H 0.194 0.017 -1.945
C 1.414 -2.508 1.848
H 0.733 -0.919 0.001
H 0.270 2.052 1.001
C -1.421 1.370 -2.271
C 0.850 2.411 0.163
O -2.303 0.349 -2.680
H 1.284 2.266 -1.884
H -0.473 -2.961 2.613
C -0.608 -1.068 1.634
H -2.602 -0.091 -1.879
C 0.152 -2.080 2.448
H -1.543 -0.711 2.046
C -0.302 0.830 -1.401
H -1.943 2.153 -1.713

Harmonic vibrations (cm^-1): 22, 49, 78, 101, 128, 153, 178, 224, 234, 308, 325, 330, 377, 424, 435, 506, 615, 644, 648, 657, 690, 793, 883, 890, 949, 954, 962, 972, 1016, 1024, 1061, 1089, 1116, 1150, 1213, 1241, 1245, 1289, 1300, 1322, 1342, 1367, 1383, 1404, 1435, 1453, 1483, 1504, 1693, 1736, 2178, 3009, 3029, 3032, 3061, 3114, 3152, 3164, 3175, 3181, 3252, 3463, 3824
Zero-point energy: 118.7 kcal/mol
Entropy at 298.15 K (vibrations below 60 cm^-1 counted as 60): 463.9 J/(mol K)
Rotational constants (GHz): 1.695, 0.539, 0.483

C#CC/C=C\O[C@H](C=C)CO, C9H12O2

23
C9H12O2
C -1.396 0.354 0.231
H 1.226 2.848 -1.677
H -1.718 1.388 0.206
H -3.153 -0.415 1.028
C -0.162 1.585 -2.612
H 1.547 -0.644 1.229
C -2.159 -0.643 0.677
O -0.147 0.094 -0.238
H -1.318 -2.369 -0.277
C 2.125 0.613 -0.116
C 0.616 1.955 -1.598
H 1.143 -2.547 3.134
C 0.350 -2.409 2.441
H 2.306 -0.099 -0.927
C -0.556 -2.256 1.660
C -1.661 -2.067 0.714
H -0.198 2.162 -3.524
C 0.740 1.207 -0.307
H -0.777 0.698 -2.548
O 2.253 0.008 1.148
H 0.538 1.873 0.539
H -2.472 -2.738 0.989
H 2.874 1.401 -0.175

Harmonic vibrations (cm^-1): 32, 63, 78, 99, 115, 156, 185, 225, 256, 308, 318, 402, 410, 489, 504, 542, 610, 647, 650, 651, 713, 726, 880, 910, 925, 953, 963, 976, 1000, 1020, 1046, 1095, 1109, 1135, 1179, 1236, 1258, 1278, 1290, 1321, 1335, 1385, 1392, 1424, 1437, 1451, 1476, 1503, 1693, 1713, 2170, 3015, 3028, 3049, 3102, 3107, 3152, 3163, 3175, 3222, 3251, 3458, 3756
Zero-point energy: 119.0 kcal/mol
Entropy at 298.15 K (vibrations below 60 cm^-1 counted as 60): 458.1 J/(mol K)
Rotational constants (GHz): 1.529, 0.813, 0.574

C#C/C=C/CF, C5H5F

11
C5H5F
C 1.405 1.269 0.440
H 1.092 -0.403 -0.940
H 2.313 0.876 0.900
F 0.690 1.933 1.419
C -0.646 -0.129 0.210
H -2.597 -2.881 -1.295
C -2.036 -2.090 -0.864
C -1.391 -1.193 -0.378
H -1.124 0.448 0.989
C 0.603 0.169 -0.162
H 1.691 2.001 -0.317

Harmonic vibrations (cm^-1): 123, 141, 191, 245, 423, 491, 625, 644, 655, 791, 930, 979, 1045, 1045, 1130, 1275, 1287, 1322, 1424, 1507, 1697, 2164, 3044, 3086, 3177, 3195, 3466
Zero-point energy: 51.6 kcal/mol
Entropy at 298.15 K (vibrations below 60 cm^-1 counted as 60): 331.1 J/(mol K)
Rotational constants (GHz): 16.354, 1.546, 1.425

CSCSCCl, C3H7ClS2

13
C3H7ClS2
C -1.163 -1.804 -0.601
H -0.347 1.161 1.564
S 0.175 -1.418 0.538
H 1.293 -0.601 -1.429
H -0.775 -2.265 -1.507
H -0.565 2.819 0.931
H -1.817 -2.508 -0.093
S 0.177 1.356 -0.752
C 0.067 1.937 0.927
Cl 1.644 2.401 1.639
H 1.981 0.021 0.078
C 1.052 -0.196 -0.447
H -1.721 -0.904 -0.847

Harmonic vibrations (cm^-1): 46, 73, 141, 165, 192, 269, 321, 353, 670, 687, 725, 764, 772, 801, 887, 979, 996, 1163, 1197, 1232, 1265, 1355, 1433, 1447, 1474, 1493, 3045, 3064, 3093, 3129, 3136, 3152, 3173
Zero-point energy: 61.0 kcal/mol
Entropy at 298.15 K (vibrations below 60 cm^-1 counted as 60): 385.7 J/(mol K)
Rotational constants (GHz): 3.459, 0.975, 0.859

C[C@H](C#N)[C@]1(COc2cnncc2P(C)C)CC[C@H]1Cl, C14H19ClN3OP

39
C14H19ClN3OP
H -1.171 4.487 -1.343
C -0.292 2.013 0.325
H -3.027 -0.984 0.608
H -2.237 3.071 -1.243
H 2.515 -1.538 -2.587
H 1.067 -0.633 -2.138
C -0.770 -3.867 -0.008
H 1.638 1.399 3.178
C -2.324 -1.782 0.416
H 2.167 -4.669 -0.040
C 1.505 -1.627 -2.190
C 0.705 1.451 2.622
O -0.454 -0.304 -0.058
H 3.178 -3.967 -1.296
C -1.060 3.334 0.571
H 1.518 0.934 0.698
H 0.911 -2.251 -2.857
N 2.514 3.893 0.979
C -0.161 -2.622 -0.163
H 0.074 2.215 3.074
N -2.825 -3.012 0.537
H 0.207 0.488 2.709
H -1.565 0.639 1.413
H -0.208 -4.779 -0.152
N -2.048 -4.063 0.327
C -0.115 2.488 -1.143
C 2.155 -4.038 -0.927
H 1.535 -4.500 -1.696
C -0.997 -1.535 0.071
H -2.086 0.963 -0.245
C 0.981 1.771 1.150
H -0.243 1.722 -1.905
H -0.397 4.100 0.965
H 0.835 2.996 -1.292
C -1.214 0.813 0.395
C 1.855 2.945 1.053
P 1.612 -2.340 -0.498
C -1.280 3.485 -0.937
Cl -2.495 3.309 1.626

Harmonic vibrations (cm^-1): 21, 22, 41, 55, 64, 90, 106, 112, 116, 133, 158, 185, 196, 211, 213, 215, 240, 261, 269, 292, 296, 315, 356, 377, 384, 406, 461, 468, 530, 536, 575, 585, 628, 655, 685, 696, 728, 738, 777, 781, 832, 848, 875, 887, 893, 901, 922, 933, 942, 953, 971, 977, 990, 1023, 1053, 1072, 1079, 1109, 1126, 1133, 1155, 1168, 1195, 1202, 1239, 1254, 1265, 1273, 1293, 1307, 1313, 1320, 1322, 1333, 1338, 1348, 1367, 1420, 1421, 1467, 1471, 1478, 1484, 1489, 1496, 1502, 1504, 1509, 1530, 1571, 1593, 2287, 3031, 3035, 3039, 3051, 3059, 3078, 3088, 3096, 3113, 3120, 3122, 3131, 3135, 3136, 3141, 3142, 3154, 3200, 3203
Zero-point energy: 196.5 kcal/mol
Entropy at 298.15 K (vibrations below 60 cm^-1 counted as 60): 634.4 J/(mol K)
Rotational constants (GHz): 0.436, 0.182, 0.149